# Conformers of NS(=O)(=O)[C@@H]1SCS[C@H]2CCCC[C@H]21, calculated (gas phase, atoms numbered as in the SMILES, hydrogens last, ±0.1 kcal/mol)

conformer  shape                                                                                                                               relative energy (kcal/mol)
1          H15-N1-S2-O3 -56°; N1-S2-C5-S6 -55°; S2 on C5 axial; C10 on C9 equatorial; C13 on C14 axial; S8 on C9 axial; C5 on C14 equatorial   0.00
2          H15-N1-S2-O3 130°; N1-S2-C5-S6 -173°; S2 on C5 axial; C10 on C9 equatorial; C13 on C14 axial; S8 on C9 axial; C5 on C14 equatorial  2.38
3          H15-N1-S2-O3 16°; N1-S2-C5-S6 52°; S2 on C5 axial; C10 on C9 equatorial; C13 on C14 axial; S8 on C9 axial; C5 on C14 equatorial     3.20
4          H15-N1-S2-O3 -12°; N1-S2-C5-S6 -68°                                                                                                 6.45
5          H15-N1-S2-O3 -46°; N1-S2-C5-S6 47°                                                                                                  7.95